Computed bond dissociation enthalpy by substituent (gas phase, 298.15 K, machine-learned potential, ±0.5 kcal/mol)

substituent: molecule | product | bond dissociation enthalpy (kcal/mol)
- ethyl: CCC1CCC=C1CC(=O)O | CC[C]1CCC=C1CC(=O)O + [H] | 83.6
- 2-thienyl: O=C(O)CC1=CCCC1c1cccs1 | O=C(O)CC1=CCC[C]1c1cccs1 + [H] | 77.5
- H: O=C(O)CC1=CCCC1 | O=C(O)CC1=CCC[CH]1 + [H] | 86.0
- 2-furyl: O=C(O)CC1=CCCC1c1ccco1 | O=C(O)CC1=CCC[C]1c1ccco1 + [H] | 76.9
- carbamoyl: NC(=O)C1CCC=C1CC(=O)O | NC(=O)[C]1CCC=C1CC(=O)O + [H] | 79.4
- aminomethyl: NCC1CCC=C1CC(=O)O | NC[C]1CCC=C1CC(=O)O + [H] | 83.6

- tert-butyl: COCCCCCC(C)(C)C | [CH2]COC + [CH2]CCC(C)(C)C | 89.9
- carbamoyl: COCCCCCC(N)=O | [CH2]COC + [CH2]CCC(N)=O | 90.4
- methoxycarbonyl: COCCCCCC(=O)OC | [CH2]COC + [CH2]CCC(=O)OC | 89.9
- isopropyl: COCCCCCC(C)C | [CH2]COC + [CH2]CCC(C)C | 89.5
- cyclopropyl: COCCCCCC1CC1 | [CH2]COC + [CH2]CCC1CC1 | 89.8
- fluoro: COCCCCCF | [CH2]COC + [CH2]CCF | 89.8
- formyl: COCCCCCC=O | [CH2]COC + [CH2]CCC=O | 89.6
- dimethylamino: COCCCCCN(C)C | [CH2]COC + [CH2]CCN(C)C | 89.7

- methyl: CCC(C)CCc1ccccc1 | CCC(C)[CH]Cc1ccccc1 + [H] | 98.5
- acetyl: CC(=O)CC(C)CCc1ccccc1 | CC(=O)CC(C)[CH]Cc1ccccc1 + [H] | 98.7
- H: CC(C)CCc1ccccc1 | CC(C)[CH]Cc1ccccc1 + [H] | 99.7
- bromo: CC(CBr)CCc1ccccc1 | CC([CH]Cc1ccccc1)CBr + [H] | 98.8
- methoxy: COCC(C)CCc1ccccc1 | COCC(C)[CH]Cc1ccccc1 + [H] | 98.9
- dimethylamino: CC(CCc1ccccc1)CN(C)C | CC([CH]Cc1ccccc1)CN(C)C + [H] | 99.3
- isopropyl: CC(C)CC(C)CCc1ccccc1 | CC(C)CC(C)[CH]Cc1ccccc1 + [H] | 97.8
- methoxycarbonyl: COC(=O)CC(C)CCc1ccccc1 | COC(=O)CC(C)[CH]Cc1ccccc1 + [H] | 99.0